# Calculated acidities (gas phase, 298.15 K, from a machine-learned potential, ±2 kJ/mol)

## CC(CC=O)CCC=O

ion formed: atom; deprotonation enthalpy (kJ/mol)
CC(CC=O)C[CH-]C=O: C; 1481
CC([CH-]C=O)CCC=O: C; 1485

## CC(=O)c1ccc(C=O)nn1

[CH2-]C(=O)c1ccc(C=O)nn1: C; 1464